# Calculated geometry (gas phase, Å, at the energy minimum)

## C=C[C@@H](Cl)O/C=C/CCl, C6H8Cl2O

Rotational constants (GHz): 2.071, 0.464, 0.431

17
C=C[C@@H](Cl)O/C=C/CCl C6H8Cl2O
Cl -2.35 1.63 -2.89
C -0.58 1.33 -2.81
H -0.11 2.28 -3.08
H -0.15 -2.00 3.96
H 0.41 -1.06 -2.11
Cl 1.74 1.07 1.23
H 1.57 -1.77 2.21
C -0.17 0.88 -1.46
O 0.70 -0.95 -0.12
H -1.18 -0.72 3.11
H -0.46 0.26 1.06
H -0.35 0.59 -3.57
H -0.25 1.58 -0.65
C -0.27 -1.31 3.14
C 0.30 -0.36 -1.29
C 0.51 -0.25 1.06
C 0.65 -1.19 2.20

## C=C[C@@H](Cl)O/C=C/Cc1ccccc1, C12H13ClO

Rotational constants (GHz): 1.527, 0.247, 0.226

27
C=C[C@@H](Cl)O/C=C/Cc1ccccc1 C12H13ClO
H -0.73 0.68 2.27
C 3.18 2.36 1.99
H 2.02 3.46 -0.99
H -3.44 -4.50 -3.10
Cl -0.68 -0.93 -2.76
C 2.07 2.89 -0.08
C -0.51 -0.50 0.51
C 2.20 1.41 2.26
C -2.75 -2.62 -2.46
C 1.09 1.94 0.20
H -1.12 -2.49 -1.06
H 3.88 3.84 0.60
C 0.07 0.18 1.71
C -1.81 -0.40 0.22
H -1.99 -4.52 -1.94
H -3.47 -2.04 -3.01
H 0.17 -1.04 -0.13
H 0.29 1.78 -0.50
O -2.48 -0.98 -0.83
H 0.50 -0.56 2.39
C 3.11 3.11 0.82
H 3.99 2.51 2.69
C -1.78 -1.85 -1.64
H -2.49 0.18 0.81
C 1.14 1.19 1.38
C -2.73 -3.95 -2.50
H 2.26 0.83 3.17

## C=C[C@@H](Cl)O/C=C\O, C5H7ClO2

Rotational constants (GHz): 2.489, 1.006, 0.749

15
C=C[C@@H](Cl)O/C=C\O C5H7ClO2
H -2.51 0.64 -2.72
H 0.80 0.16 -1.17
H -1.91 1.47 -0.48
C 1.21 -0.26 1.30
O 0.10 -2.17 2.17
C -1.52 0.49 -2.32
C 1.19 -1.39 2.01
C 0.15 0.75 -0.52
O 0.02 0.16 0.73
Cl 0.96 2.36 -0.38
H -0.63 -1.76 1.69
H 2.07 -1.75 2.53
C -1.20 0.94 -1.11
H -0.80 -0.04 -2.93
H 2.07 0.38 1.20

## C=C[C@@H](F)O/C=C\C#N, C6H6FNO

Rotational constants (GHz): 3.193, 0.815, 0.705

15
C=C[C@@H](F)O/C=C\C#N C6H6FNO
C 0.78 -0.36 0.55
H 3.68 -0.05 -1.30
C -2.84 1.38 -0.68
H -3.63 -0.26 0.48
H 2.03 1.32 -0.06
N -2.96 2.32 -1.35
C -2.73 0.22 0.14
O -0.38 0.28 0.10
C -1.54 -0.28 0.50
C 2.83 -0.49 -0.80
H -1.46 -1.16 1.14
H 0.71 -1.44 0.39
H 2.72 -1.57 -0.87
C 1.94 0.25 -0.14
F 0.87 -0.17 1.91

## C=C[C@@H](F)O/C=C\C(=O)O, C6H7FO3

Rotational constants (GHz): 2.663, 0.704, 0.576

17
C=C[C@@H](F)O/C=C\C(=O)O C6H7FO3
C 0.67 -1.22 -0.11
O 1.82 1.49 0.01
H -1.68 -1.52 0.74
H 0.35 -2.25 -0.14
C -2.17 1.61 0.27
H 4.08 1.42 -0.01
C 2.47 0.48 -0.03
O -0.31 -0.30 -0.15
H 2.69 -1.70 -0.06
C 1.97 -0.90 -0.07
F -1.91 -1.48 -1.22
H -1.12 1.87 0.30
H -3.60 0.07 0.07
C -2.56 0.35 0.10
O 3.83 0.49 -0.04
H -2.90 2.39 0.39
C -1.61 -0.79 -0.06